Computed reaction energies (isolated molecules, 298.15 K, from a machine-learned potential, ±4 kJ/mol)

{"reaction": "COc1ccc(CC(=O)C(=O)CC#N)cc1 + methanol (CO) ⇌ COc1ccc(CC(O)(OC)C(=O)CC#N)cc1", "heat_of_reaction_kj_per_mol": -53.4}
{"reaction": "COc1ccc(CC(=O)C(=O)CC#N)cc1 + methane (C) ⇌ acetonitrile (CC#N) + COc1ccc(CC(=O)C(C)=O)cc1", "heat_of_reaction_kj_per_mol": -10.4}
{"reaction": "COc1ccc(CC(=O)C(=O)CC#N)cc1 + hydroxylamine (NO) ⇌ COc1ccc(CC(=O)C(CC#N)=NO)cc1 + water (O)", "heat_of_reaction_kj_per_mol": -61.8}
{"reaction": "COc1ccc(CC(=O)C(=O)CC#N)cc1 + water (O) ⇌ COc1ccc(CC(=O)C(=O)CC(N)=O)cc1", "heat_of_reaction_kj_per_mol": -83.9}
{"reaction": "COc1ccc(CC(=O)C(=O)CC#N)cc1 + chlorine (ClCl) ⇌ COc1ccc(C(Cl)C(=O)C(=O)CC#N)cc1 + hydrogen chloride (Cl)", "heat_of_reaction_kj_per_mol": -106.5}
{"reaction": "COc1ccc(CC(=O)C(=O)CC#N)cc1 + methane (C) ⇌ hydrogen cyanide (C#N) + CCC(=O)C(=O)Cc1ccc(OC)cc1", "heat_of_reaction_kj_per_mol": 22.3}
{"reaction": "COc1ccc(CC(=O)C(=O)CC#N)cc1 + chlorine (ClCl) ⇌ COc1ccc(CC(=O)C(=O)CC#N)c(Cl)c1 + hydrogen chloride (Cl)", "heat_of_reaction_kj_per_mol": -121.7}
{"reaction": "COc1ccc(CC(=O)C(=O)CC#N)cc1 + water (O) ⇌ COc1ccc(CC(O)(O)C(=O)CC#N)cc1", "heat_of_reaction_kj_per_mol": -35.2}
{"reaction": "COC(=O)c1ccc(S(C)(=O)=O)cc1S + chlorine (ClCl) ⇌ CS(=O)(=O)c1ccc(C(=O)OCCl)c(S)c1 + hydrogen chloride (Cl)", "heat_of_reaction_kj_per_mol": -109.2}
{"reaction": "COC(=O)c1ccc(S(C)(=O)=O)cc1S + chlorine (ClCl) ⇌ COC(=O)c1ccc(S(C)(=O)=O)c(Cl)c1S + hydrogen chloride (Cl)", "heat_of_reaction_kj_per_mol": -101.0}
{"reaction": "COC(=O)c1ccc(S(C)(=O)=O)cc1S + chlorine (ClCl) ⇌ COC(=O)c1ccc(S(=O)(=O)CCl)cc1S + hydrogen chloride (Cl)", "heat_of_reaction_kj_per_mol": -95.9}
{"reaction": "COC(=O)c1ccc(S(C)(=O)=O)cc1S + nitric acid (O[N+](=O)[O-]) ⇌ COC(=O)c1ccc(S(C)(=O)=O)c([N+](=O)[O-])c1S + water (O)", "heat_of_reaction_kj_per_mol": -81.5}
{"reaction": "COC(=O)c1ccc(S(C)(=O)=O)cc1S + chlorine (ClCl) ⇌ COC(=O)c1c(S)cc(S(C)(=O)=O)cc1Cl + hydrogen chloride (Cl)", "heat_of_reaction_kj_per_mol": -100.3}
{"reaction": "COC(=O)c1ccc(S(C)(=O)=O)cc1S + methane (C) ⇌ methyl formate (COC=O) + Cc1ccc(S(C)(=O)=O)cc1S", "heat_of_reaction_kj_per_mol": 30.7}
{"reaction": "COC(=O)c1ccc(S(C)(=O)=O)cc1S + water (O) ⇌ methanol (CO) + CS(=O)(=O)c1ccc(C(=O)O)c(S)c1", "heat_of_reaction_kj_per_mol": 22.0}
{"reaction": "COC(=O)c1ccc(S(C)(=O)=O)cc1S + nitric acid (O[N+](=O)[O-]) ⇌ COC(=O)c1cc([N+](=O)[O-])c(S(C)(=O)=O)cc1S + water (O)", "heat_of_reaction_kj_per_mol": -94.9}
{"reaction": "C=CCCC(C=C)C(F)F + hydrogen bromide (Br) ⇌ C=CCCC(C(F)F)C(C)Br", "heat_of_reaction_kj_per_mol": -71.3}
{"reaction": "C=CCCC(C=C)C(F)F + 1,3-butadiene (C=CC=C) ⇌ C=CC(CCC1CC=CCC1)C(F)F", "heat_of_reaction_kj_per_mol": -163.3}
{"reaction": "C=CCCC(C=C)C(F)F + chlorine (ClCl) ⇌ C=CC(Cl)CC(C=C)C(F)F + hydrogen chloride (Cl)", "heat_of_reaction_kj_per_mol": -125.8}
{"reaction": "C=CCCC(C=C)C(F)F + 1,3-butadiene (C=CC=C) ⇌ C=CCCC(C(F)F)C1CC=CCC1", "heat_of_reaction_kj_per_mol": -153.8}
{"reaction": "C=CCCC(C=C)C(F)F + bromine (BrBr) ⇌ C=CCCC(C(F)F)C(Br)CBr", "heat_of_reaction_kj_per_mol": -102.3}
{"reaction": "C=CCCC(C=C)C(F)F + methane (C) ⇌ C=CC(C)C(F)F + 1-butene (C=CCC)", "heat_of_reaction_kj_per_mol": 13.9}
{"reaction": "C=CCCC(C=C)C(F)F + water (O) ⇌ C=CCCC(CCO)C(F)F", "heat_of_reaction_kj_per_mol": -29.5}
{"reaction": "C=CCCC(C=C)C(F)F + hydrogen chloride (Cl) ⇌ C=CCCC(CCCl)C(F)F", "heat_of_reaction_kj_per_mol": -56.1}
{"reaction": "O=S(=O)(c1ccccc1)C1CCCCN1 + nitric acid (O[N+](=O)[O-]) ⇌ O=[N+]([O-])c1ccccc1S(=O)(=O)C1CCCCN1 + water (O)", "heat_of_reaction_kj_per_mol": -92.8}
{"reaction": "O=S(=O)(c1ccccc1)C1CCCCN1 + nitric acid (O[N+](=O)[O-]) ⇌ O=[N+]([O-])c1cccc(S(=O)(=O)C2CCCCN2)c1 + water (O)", "heat_of_reaction_kj_per_mol": -116.4}
{"reaction": "O=S(=O)(c1ccccc1)C1CCCCN1 + chlorine (ClCl) ⇌ O=S(=O)(c1cccc(Cl)c1)C1CCCCN1 + hydrogen chloride (Cl)", "heat_of_reaction_kj_per_mol": -119.6}
{"reaction": "O=S(=O)(c1ccccc1)C1CCCCN1 + chlorine (ClCl) ⇌ O=S(=O)(c1ccccc1Cl)C1CCCCN1 + hydrogen chloride (Cl)", "heat_of_reaction_kj_per_mol": -98.8}
{"reaction": "O=S(=O)(c1ccccc1)C1CCCCN1 + chlorine (ClCl) ⇌ O=S(=O)(c1ccccc1)C1NCCCC1Cl + hydrogen chloride (Cl)", "heat_of_reaction_kj_per_mol": -116.4}
{"reaction": "O=S(=O)(c1ccccc1)C1CCCCN1 + chlorine (ClCl) ⇌ O=S(=O)(c1ccccc1)C1CC(Cl)CCN1 + hydrogen chloride (Cl)", "heat_of_reaction_kj_per_mol": -131.6}
{"reaction": "CC(=O)NCOc1cccc(Cl)c1 + nitric acid (O[N+](=O)[O-]) ⇌ CC(=O)NCOc1ccc([N+](=O)[O-])c(Cl)c1 + water (O)", "heat_of_reaction_kj_per_mol": -100.8}
{"reaction": "CC(=O)NCOc1cccc(Cl)c1 + chlorine (ClCl) ⇌ CC(=O)NCOc1ccc(Cl)c(Cl)c1 + hydrogen chloride (Cl)", "heat_of_reaction_kj_per_mol": -112.9}
{"reaction": "CC(=O)NCOc1cccc(Cl)c1 + chlorine (ClCl) ⇌ O=C(CCl)NCOc1cccc(Cl)c1 + hydrogen chloride (Cl)", "heat_of_reaction_kj_per_mol": -110.6}
{"reaction": "CC(=O)NCOc1cccc(Cl)c1 + water (O) ⇌ acetic acid (CC(=O)O) + NCOc1cccc(Cl)c1", "heat_of_reaction_kj_per_mol": 13.1}
{"reaction": "CC(=O)NCOc1cccc(Cl)c1 + methane (C) ⇌ ethane (CC) + O=CNCOc1cccc(Cl)c1", "heat_of_reaction_kj_per_mol": 38.8}
{"reaction": "CC(=O)NCOc1cccc(Cl)c1 + chlorine (ClCl) ⇌ CC(=O)NC(Cl)Oc1cccc(Cl)c1 + hydrogen chloride (Cl)", "heat_of_reaction_kj_per_mol": -122.1}
{"reaction": "CC(=O)NCOc1cccc(Cl)c1 + chlorine (ClCl) ⇌ CC(=O)NCOc1cccc(Cl)c1Cl + hydrogen chloride (Cl)", "heat_of_reaction_kj_per_mol": -107.8}
{"reaction": "CC(=O)NCOc1cccc(Cl)c1 + nitric acid (O[N+](=O)[O-]) ⇌ CC(=O)NCOc1cc(Cl)cc([N+](=O)[O-])c1 + water (O)", "heat_of_reaction_kj_per_mol": -121.7}
{"reaction": "CS(=O)(=O)COc1cccc(Cl)c1 + chlorine (ClCl) ⇌ CS(=O)(=O)COc1ccc(Cl)c(Cl)c1 + hydrogen chloride (Cl)", "heat_of_reaction_kj_per_mol": -111.4}
{"reaction": "CS(=O)(=O)COc1cccc(Cl)c1 + chlorine (ClCl) ⇌ CS(=O)(=O)COc1cccc(Cl)c1Cl + hydrogen chloride (Cl)", "heat_of_reaction_kj_per_mol": -106.3}
{"reaction": "CS(=O)(=O)COc1cccc(Cl)c1 + chlorine (ClCl) ⇌ CS(=O)(=O)C(Cl)Oc1cccc(Cl)c1 + hydrogen chloride (Cl)", "heat_of_reaction_kj_per_mol": -111.7}
{"reaction": "CS(=O)(=O)COc1cccc(Cl)c1 + nitric acid (O[N+](=O)[O-]) ⇌ CS(=O)(=O)COc1cc(Cl)cc([N+](=O)[O-])c1 + water (O)", "heat_of_reaction_kj_per_mol": -117.7}
{"reaction": "CS(=O)(=O)COc1cccc(Cl)c1 + chlorine (ClCl) ⇌ O=S(=O)(CCl)COc1cccc(Cl)c1 + hydrogen chloride (Cl)", "heat_of_reaction_kj_per_mol": -91.0}
{"reaction": "CS(=O)(=O)COc1cccc(Cl)c1 + nitric acid (O[N+](=O)[O-]) ⇌ CS(=O)(=O)COc1cccc(Cl)c1[N+](=O)[O-] + water (O)", "heat_of_reaction_kj_per_mol": -90.2}